**Computed deprotonation enthalpies (gas phase, 298.15 K, ±2 kJ/mol)**

C#CCCCC(Br)C(F)(F)F:

ion formed              atom  deprotonation enthalpy (kJ/mol)
[C-]#CCCCC(Br)C(F)(F)F  C     1551

COOC1CC(C(N)=O)CO1:

ion formed              atom  deprotonation enthalpy (kJ/mol)
COOC1CC(C([NH-])=O)CO1  N     1477
COOC1C[C-](C(N)=O)CO1   C     1538

CSCNS(=O)(=O)CC(N)=O:

ion formed                atom  deprotonation enthalpy (kJ/mol)
CSC[N-]S(=O)(=O)CC(N)=O   N     1386
CSCNS(=O)(=O)CC([NH-])=O  N     1417
CSCNS(=O)(=O)[CH-]C(N)=O  C     1428

CN(CCO)C(=O)CC(=O)O:

ion formed               atom  deprotonation enthalpy (kJ/mol)
CN(CCO)C(=O)CC(=O)[O-]   O     1394
CN(CCO)C(=O)[CH-]C(=O)O  C     1413
CN(CC[O-])C(=O)CC(=O)O   O     1475

O=[N+]([O-])Nc1ccccn1:

ion formed                atom  deprotonation enthalpy (kJ/mol)
O=[N+]([O-])[N-]c1ccccn1  N     1398

CN(C)CC(=O)OC(=O)CS(C)(=O)=O:

ion formed                         atom  deprotonation enthalpy (kJ/mol)
CN(C)CC(=O)OC(=O)[CH-]S(C)(=O)=O   C     1386
CN(C)[CH-]C(=O)OC(=O)CS(C)(=O)=O   C     1442
[CH2-]S(=O)(=O)CC(=O)OC(=O)CN(C)C  C     1486

N#Cc1ccc(C(=O)C2CC2)cc1:

ion formed                  atom  deprotonation enthalpy (kJ/mol)
N#Cc1ccc(C(=O)[C-]2CC2)cc1  C     1517